## Computed conformers of Oc1cccc(CCCc2[nH]ccc2OC(F)(F)F)c1 (gas phase, atoms numbered as in the SMILES, hydrogens last, ±0.4 kJ/mol)

conformer,shape,ΔE (kJ/mol)
1,H21-O1-C2-C3 1°; C5-C6-C7-C8 128°; C6-C7-C8-C9 -57°; C7-C8-C9-C10 -57°; C8-C9-C10-N11 101°,0.00
2,H21-O1-C2-C3 -173°; C5-C6-C7-C8 78°; C6-C7-C8-C9 68°; C7-C8-C9-C10 67°; C8-C9-C10-N11 56°,1.96
3,H21-O1-C2-C3 -3°; C5-C6-C7-C8 -112°; C6-C7-C8-C9 81°; C7-C8-C9-C10 -58°; C8-C9-C10-N11 -51°,3.21
4,H21-O1-C2-C3 1°; C5-C6-C7-C8 108°; C6-C7-C8-C9 -59°; C7-C8-C9-C10 -60°; C8-C9-C10-N11 -49°,5.26
5,H21-O1-C2-C3 0°; C5-C6-C7-C8 128°; C6-C7-C8-C9 -57°; C7-C8-C9-C10 -56°; C8-C9-C10-N11 100°,5.67